Isomers, calculated (isolated molecules, 298.15 K)

**C11H9BrClN7O2S2 (±0.3 kcal/mol)**

isomer,enthalpy above the lowest of these (kcal/mol)
C=C(/C(Br)=N/OC(=O)NCN)c1ncc(Sc2ncns2)c(Cl)n1,0.9
C=C(/C(Br)=N\OC(=O)NCN)c1ncc(Sc2ncns2)c(Cl)n1,0.0

**C7H9F3O (±0.2 kcal/mol)**

isomer,enthalpy above the lowest of these (kcal/mol)
C=C(/C=C\OC(F)(F)F)CC,1.3
C=C(/C=C/OC(F)(F)F)CC,0.0

**C5H13BrNP (±0.4 kcal/mol)**

isomer,enthalpy above the lowest of these (kcal/mol)
CP(C)[C@H](CN)CBr,7.0
CP(C)[C@H](Br)CCN,4.7
CP(C)CC[C@H](N)Br,0.0

**C10H17N7O4 (±0.9 kcal/mol)**

isomer,enthalpy above the lowest of these (kcal/mol)
CN[C@]1(N(O)[C@@H](C)C(N)=O)CN(C(=O)c2c[nH]nn2)CO1,43.9
NC(=O)n1nnc(O[C@H]2CCCC[C@@H](N)N(C(=O)O)C2)n1,0.0

**C14H15ClO (±0.3 kcal/mol)**

isomer,enthalpy above the lowest of these (kcal/mol)
C=CC/C=C/OCC(=C)c1ccc(Cl)cc1,1.1
C=CC/C=C\OCC(=C)c1ccc(Cl)cc1,0.0

**C9H14O2 (±0.2 kcal/mol)**

isomer,enthalpy above the lowest of these (kcal/mol)
C=CCC(=C)CO/C=C\OC,0.0
C=CCC(=C)CO/C=C/OC,0.0

**C11H11F3O (±0.2 kcal/mol)**

isomer,enthalpy above the lowest of these (kcal/mol)
COC/C=C\c1cccc(C(F)(F)F)c1,1.4
COC/C=C/c1cccc(C(F)(F)F)c1,0.0

**C12H21N3O2S (±0.3 kcal/mol)**

isomer,enthalpy above the lowest of these (kcal/mol)
CC(=O)N[C@]12CCC[C@@]13OCC[C@]3(NN)CSC2,37.3
CC(=O)N[C@]12CCC[C@]13OCC[C@@]3(NN)CSC2,3.2
CC(=O)N[C@]12CCC[C@@]13OCC[C@@]3(NN)CSC2,1.4
CC(=O)N[C@]12CCC[C@]13OCC[C@]3(NN)CSC2,0.0